**Reaction enthalpies from bond strengths, computed (gas phase, 298.15 K, bond dissociation enthalpies in kJ/mol, ±2 kJ/mol)**

CSCC(=O)NCC1CO1 + hydrogen chloride, Cl -> CSCC(=O)NCCl + ethylene oxide, C1CO1; broken C-C in CSCC(=O)NCC1CO1 377.9, Cl-H in hydrogen chloride, Cl 431.1; formed C-Cl in CSCC(=O)NCCl 328.8, C-H in ethylene oxide, C1CO1 434.8; ΔH 809.0 - 763.6 = 45.4 kJ/mol

O=Cc1cnns1 + methane, C -> CC(=O)c1cnns1 + hydrogen, [H][H]; broken C-H in O=Cc1cnns1 380.8, C-H in methane, C 438.0; formed C-C in CC(=O)c1cnns1 363.2, H-H in hydrogen, [H][H] 435.4; ΔH 818.8 - 798.6 = 20.2 kJ/mol

N#Cc1ccncc1C=O + water, O -> formic acid, O=CO + N#Cc1ccncc1; broken C-C in N#Cc1ccncc1C=O 409.5, O-H in water, O 496.4; formed C-O in formic acid, O=CO 456.8, C-H in N#Cc1ccncc1 481.4; ΔH 905.9 - 938.2 = -32.3 kJ/mol

N#CCC=CCl + chlorine, ClCl -> hydrogen chloride, Cl + N#CC(Cl)C=CCl; broken H-C in N#CCC=CCl 337.3, Cl-Cl in chlorine, ClCl 242.0; formed H-Cl in hydrogen chloride, Cl 431.1, C-Cl in N#CC(Cl)C=CCl 242.5; ΔH 579.3 - 673.6 = -94.3 kJ/mol

CCc1ccnc(Cl)c1 + water, O -> CCc1cc(Cl)ncc1O + hydrogen, [H][H]; broken C-H in CCc1ccnc(Cl)c1 477.6, O-H in water, O 496.4; formed C-O in CCc1cc(Cl)ncc1O 468.5, H-H in hydrogen, [H][H] 435.4; ΔH 974.0 - 903.9 = 70.1 kJ/mol

CN(C)C1COOC1 + hydrogen fluoride, F -> FC1COOC1 + dimethylamine, CNC; broken C-N in CN(C)C1COOC1 329.9, F-H in hydrogen fluoride, F 570.3; formed C-F in FC1COOC1 473.1, N-H in dimethylamine, CNC 392.6; ΔH 900.2 - 865.7 = 34.5 kJ/mol

C[Si](C)(C)CCC(Br)CCl + hydrogen peroxide, OO -> OCC(Br)CCl + C[Si](C)(C)CO; broken C-C in C[Si](C)(C)CCC(Br)CCl 358.7, O-O in hydrogen peroxide, OO 209.5; formed C-O in OCC(Br)CCl 391.5, C-O in C[Si](C)(C)CO 365.0; ΔH 568.2 - 756.5 = -188.3 kJ/mol